**Computed bond dissociation enthalpies of C=CC(N)C(=O)NCC(C)(C)C (gas phase, 298.15 K, machine-learned potential, ±2 kJ/mol)**

bond	radicals formed	bond dissociation enthalpy (kJ/mol)
C-C	C=C[CH]N + CC(C)(C)CN[C]=O	283
C-N	C=C[CH]C(=O)NCC(C)(C)C + amino radical, [NH2]	295
C-H	C=C[C](N)C(=O)NCC(C)(C)C + hydrogen atom, [H]	318
C-C	[CH2]NC(=O)C(N)C=C + tert-butyl radical, C[C](C)C	340
C-C	vinyl radical, [CH]=C + CC(C)(C)CNC(=O)[CH]N	366
C-C	C=CC(N)C(=O)NC[C](C)C + methyl radical, [CH3]	370
C-H	C=CC(N)C(=O)N[CH]C(C)(C)C + hydrogen atom, [H]	395
C-N	C=CC(N)[C]=O + CC(C)(C)C[NH]	413
C-N	C=CC(N)C([NH])=O + [CH2]C(C)(C)C	421
N-H	C=CC([NH])C(=O)NCC(C)(C)C + hydrogen atom, [H]	423
C-H	[CH2]C(C)(C)CNC(=O)C(N)C=C + hydrogen atom, [H]	429
N-H	C=CC(N)C(=O)[N]CC(C)(C)C + hydrogen atom, [H]	457
C-H	C=[C]C(N)C(=O)NCC(C)(C)C + hydrogen atom, [H]	462
C-H	[CH]=CC(N)C(=O)NCC(C)(C)C + hydrogen atom, [H]	467